# Geometry, computed (gas phase, Å, at the energy minimum)

## CC(=O)O[C@@H](O)/C=C\Cl, C5H7ClO3

Rotational constants (GHz): 2.129, 0.806, 0.679

16
CC(=O)O[C@@H](O)/C=C\Cl C5H7ClO3
C 0.7050 -2.1925 1.4909
C 0.6705 -0.7214 1.2194
O 0.9882 0.1430 2.0026
O 0.2384 -0.4593 -0.0259
C 0.1134 0.9549 -0.3169
O 1.3516 1.5706 -0.3478
C -0.4960 1.0607 -1.6715
C -1.8006 1.0752 -1.9155
Cl -3.0005 0.9494 -0.6828
H 1.3205 -2.6862 0.7422
H 1.1028 -2.3681 2.4837
H -0.3017 -2.5976 1.4109
H -0.5280 1.3750 0.4569
H 1.6580 1.6033 0.5653
H 0.1909 1.1342 -2.5032
H -2.2126 1.1588 -2.9080

## c1nnoc1CCCC1CCCCC1, C11H18N2O

Rotational constants (GHz): 1.381, 0.345, 0.314

32
c1nnoc1CCCC1CCCCC1 C11H18N2O
C -0.8498 1.0001 -3.0998
N -0.6670 2.1385 -3.8505
N -1.3805 3.0710 -3.4157
O -2.1187 2.5711 -2.2876
C -1.7575 1.2951 -2.1372
C -2.3497 0.5248 -1.0146
C -2.0086 1.1280 0.3520
C -0.5102 1.2794 0.6015
C 0.3116 -0.0004 0.4729
C 1.7933 0.2974 0.6946
C 2.6527 -0.9542 0.5578
C 2.1820 -2.0471 1.5108
C 0.7043 -2.3554 1.2998
C -0.1491 -1.0974 1.4307
H -0.3268 0.0869 -3.3098
H -3.4326 0.4957 -1.1410
H -1.9890 -0.5007 -1.0859
H -2.4814 2.1078 0.4287
H -2.4617 0.5014 1.1209
H -0.3651 1.6885 1.6054
H -0.1063 2.0229 -0.0919
H 0.2099 -0.3845 -0.5504
H 2.1225 1.0655 -0.0087
H 1.9186 0.7136 1.7004
H 3.7010 -0.7147 0.7424
H 2.5897 -1.3219 -0.4711
H 2.7801 -2.9499 1.3803
H 2.3333 -1.7117 2.5412
H 0.5651 -2.7785 0.2998
H 0.3690 -3.1114 2.0113
H -1.1988 -1.3438 1.2577
H -0.0805 -0.7162 2.4560

## Nc1cnccc1Cl, C5H5ClN2

Rotational constants (GHz): 3.042, 1.554, 1.030

13
Nc1cnccc1Cl C5H5ClN2
N 0.0094 0.5234 -2.0999
C -0.0594 0.2689 -0.7413
C -0.8395 1.0628 0.1107
N -0.9106 0.9147 1.4276
C -0.1848 -0.0615 1.9816
C 0.6222 -0.9139 1.2435
C 0.6804 -0.7411 -0.1299
Cl 1.6575 -1.7855 -1.1007
H 0.3159 -0.2534 -2.6618
H -0.7947 0.9901 -2.4825
H -1.4322 1.8623 -0.3205
H -0.2552 -0.1675 3.0551
H 1.1910 -1.6994 1.7181

## CN(C)[C@@H]1CC[C@@](C(C)(C)C)(S(N)(=O)=O)C1, C11H24N2O2S

Rotational constants (GHz): 0.723, 0.366, 0.318

40
CN(C)[C@@H]1CC[C@@](C(C)(C)C)(S(N)(=O)=O)C1 C11H24N2O2S
C 0.1541 1.4868 3.3758
N -0.9625 0.9918 2.5846
C -2.1581 1.7438 2.9305
C -0.6736 1.1065 1.1601
C -1.7870 0.5605 0.2697
C -1.0995 0.3735 -1.0791
C 0.3480 -0.0879 -0.7514
C 0.6161 -1.6020 -1.0529
C -0.5244 -2.4379 -0.4539
C 1.9222 -2.1047 -0.4252
C 0.6662 -1.8966 -2.5549
S 1.4635 1.0434 -1.6288
N 0.9012 1.0713 -3.1831
O 2.7944 0.5171 -1.6368
O 1.2138 2.3554 -1.1089
C 0.5288 0.2512 0.7529
H -0.0963 1.4148 4.4326
H 0.3920 2.5371 3.1460
H 1.0430 0.8867 3.1973
H -3.0238 1.3410 2.4110
H -2.0649 2.8122 2.6789
H -2.3363 1.6597 4.0011
H -0.4788 2.1565 0.8867
H -2.1279 -0.3914 0.6818
H -2.6445 1.2263 0.1913
H -1.0762 1.3332 -1.5921
H -1.6088 -0.3235 -1.7396
H -0.6365 -2.2743 0.6173
H -1.4823 -2.2408 -0.9331
H -0.2924 -3.4925 -0.6025
H 1.9044 -2.0324 0.6613
H 2.0427 -3.1591 -0.6781
H 2.7852 -1.5602 -0.7945
H -0.1884 -1.4798 -3.0862
H 0.6653 -2.9769 -2.7028
H 1.5817 -1.5113 -3.0027
H 0.7198 2.0278 -3.4539
H 1.5475 0.6163 -3.8112
H 0.4860 -0.6677 1.3362
H 1.4866 0.7260 0.9565

## CCOC(=O)c1cccc(Br)c1, C9H9BrO2

Rotational constants (GHz): 1.072, 0.337, 0.257

21
CCOC(=O)c1cccc(Br)c1 C9H9BrO2
C -0.8801 0.0100 3.6355
C -1.4636 0.5403 2.3522
O -0.5706 0.1551 1.2904
C -0.9387 0.5613 0.0684
O -1.9353 1.2043 -0.1514
C 0.0217 0.1294 -0.9850
C -0.2458 0.4922 -2.3027
C 0.6256 0.1117 -3.3135
C 1.7645 -0.6305 -3.0178
C 2.0147 -0.9851 -1.6985
Br 3.5585 -1.9947 -1.2910
C 1.1581 -0.6154 -0.6728
H 0.1072 0.4311 3.8130
H -0.7946 -1.0742 3.6015
H -1.5256 0.2795 4.4698
H -2.4482 0.1250 2.1445
H -1.5511 1.6252 2.3560
H -1.1342 1.0693 -2.5121
H 0.4238 0.3914 -4.3373
H 2.4495 -0.9298 -3.7970
H 1.3641 -0.8963 0.3477